**Computed isomers (gas phase, 298.15 K)**

C7H14N2O2 (±0.009 eV):

isomer: relative enthalpy (eV)
NC(=O)[C@@H]1CC[C@H](N)C[C@H]1O: 0.120
NC(=O)[C@@H]1CC[C@H](N)C[C@@H]1O: 0.000
NC(=O)[C@@H]1CC[C@@H](N)C[C@H]1O: 0.096
NC(=O)[C@@H]1CC[C@@H](N)C[C@@H]1O: 0.079

C7H9N5O3S3 (±0.012 eV):

NCSC#C[C@@H]1S[C@]1(NO)S(=O)(=O)c1cnn[nH]1: 0.069
NCSC#C[C@@H]1S[C@@]1(NO)S(=O)(=O)c1cnn[nH]1: 0.000

C11H13BO4 (±0.011 eV):

O=C(/C=C/[C@@H](O)B(O)O)Cc1ccccc1: 0.075
O=C(/C=C\[C@@H](O)B(O)O)Cc1ccccc1: 0.000

C9H6N6O (±0.03 eV):

N#Cc1cccc(C(=O)Nc2nnn[nH]2)c1: 0.000
CC(=O)c1cn(C#Cc2ccnnn2)nn1: 4.314
O=C(c1cnc2[nH]nnc2c1)n1cccn1: 0.452
O/N=C/c1ccc(C#Cn2ccnn2)nn1: 4.985

C5H12BNO4S (±0.02 eV):

NS(=O)(=O)[C@@H]1CC[C@@H](B(O)O)C1: 0.000
CN(C[S@@](C)=O)C(=O)CB(O)O: 0.287

C2H7NS2 (±0.011 eV):

CSSCN: 0.000
NCSCS: 0.344
SCNCS: 0.435